# Calculated electron affinities of radicals (isolated molecules, 298.15 K, ±0.02 eV)

radical: anion, electron affinity (eV)
[CH2]C(=O)C(=O)CS(C)(=O)=O: [CH2-]C(=O)C(=O)CS(C)(=O)=O, 2.914
CC(=O)C(=O)[CH]S(C)(=O)=O: CC(=O)C(=O)[CH-]S(C)(=O)=O, 3.579
[CH2]S(=O)(=O)CC(=O)C(C)=O: [CH2-]S(=O)(=O)CC(=O)C(C)=O, 2.792